Bond dissociation enthalpy by substituent (calculated, isolated molecules, 298.15 K, ±0.02 eV)

substituent: molecule | product | bond dissociation enthalpy (eV)
dimethylphosphino: CP(C)C(CO)CC(F)F | CP(C)C([CH]C(F)F)CO + [H] | 4.239
formyl: O=CC(CO)CC(F)F | O=CC([CH]C(F)F)CO + [H] | 4.334
H: OCCCC(F)F | OCC[CH]C(F)F + [H] | 4.361
cyclopropyl: OCC(CC(F)F)C1CC1 | OCC([CH]C(F)F)C1CC1 + [H] | 4.408
hydroxy: OCC(O)CC(F)F | OCC(O)[CH]C(F)F + [H] | 4.452
methoxy: COC(CO)CC(F)F | COC([CH]C(F)F)CO + [H] | 4.459

dimethylamino: CN(C)CCCCC(=O)N=[N+]=[N-] | [CH2]N(C)C + [CH2]CCC(=O)N=[N+]=[N-] | 3.611
formyl: [N-]=[N+]=NC(=O)CCCCC=O | [CH2]CCC(=O)N=[N+]=[N-] + [CH2]C=O | 3.620
cyano: N#CCCCCC(=O)N=[N+]=[N-] | [CH2]C#N + [CH2]CCC(=O)N=[N+]=[N-] | 3.645
methoxycarbonyl: COC(=O)CCCCC(=O)N=[N+]=[N-] | [CH2]C(=O)OC + [CH2]CCC(=O)N=[N+]=[N-] | 3.767
carbamoyl: [N-]=[N+]=NC(=O)CCCCC(N)=O | [CH2]CCC(=O)N=[N+]=[N-] + [CH2]C(N)=O | 3.820
methoxy: COCCCCC(=O)N=[N+]=[N-] | [CH2]OC + [CH2]CCC(=O)N=[N+]=[N-] | 3.846
H: CCCCC(=O)N=[N+]=[N-] | [CH3] + [CH2]CCC(=O)N=[N+]=[N-] | 3.900
trifluoromethyl: [N-]=[N+]=NC(=O)CCCCC(F)(F)F | [CH2]CCC(=O)N=[N+]=[N-] + [CH2]C(F)(F)F | 4.045